# Calculated conformers (isolated molecules, atoms numbered as in the SMILES, hydrogens last, ±0.1 kcal/mol)

## NC(=O)[C@@H]1CC[C@H]1C=O

conformer: shape | ΔE (kcal/mol)
- 1: H10-N1-C2-O3 6°; N1-C2-C4-C5 180°; C6-C7-C8-O9 124° | 0.00
- 2: H10-N1-C2-O3 -174°; N1-C2-C4-C5 -48°; C6-C7-C8-O9 0° | 2.52

## NC(=O)[C@@H]1CC[C@@H]1Cc1ccccc1

- 1: H15-N1-C2-O3 10°; N1-C2-C4-C5 -131°; C6-C7-C8-C9 -170°; C7-C8-C9-C10 110° | 0.00
- 2: H15-N1-C2-O3 12°; N1-C2-C4-C5 -141°; C6-C7-C8-C9 -170°; C7-C8-C9-C10 118° | 0.02
- 3: H15-N1-C2-O3 -5°; N1-C2-C4-C5 -160°; C6-C7-C8-C9 65°; C7-C8-C9-C10 -97° | 0.68
- 4: H15-N1-C2-O3 174°; N1-C2-C4-C5 -20°; C6-C7-C8-C9 72°; C7-C8-C9-C10 75° | 1.48

## NC(=O)[C@@H]1CC[C@H]1Cc1ccccc1

- 1: H15-N1-C2-O3 13°; N1-C2-C4-C5 -158°; C6-C7-C8-C9 163°; C7-C8-C9-C10 69° | 0.00
- 2: H15-N1-C2-O3 -8°; N1-C2-C4-C5 -135°; C6-C7-C8-C9 60°; C7-C8-C9-C10 92° | 1.99
- 3: H15-N1-C2-O3 4°; N1-C2-C4-C5 -20°; C6-C7-C8-C9 59°; C7-C8-C9-C10 -91° | 2.04
- 4: H15-N1-C2-O3 -180°; N1-C2-C4-C5 -39°; C6-C7-C8-C9 60°; C7-C8-C9-C10 88° | 2.15

## NC(=O)[C@@H]1CC[C@@H]1Cl

- 1: H9-N1-C2-O3 15°; N1-C2-C4-C5 -170° | 0.00
- 2: H9-N1-C2-O3 -167°; N1-C2-C4-C5 -6° | 2.48
- 3: H9-N1-C2-O3 -166°; N1-C2-C4-C5 22° | 3.60

## NC(=O)[C@@H]1CC[C@H]1Cl

- 1: H9-N1-C2-O3 168°; N1-C2-C4-C5 -178° | 0.00
- 2: H9-N1-C2-O3 178°; N1-C2-C4-C5 -102° | 2.47
- 3: H9-N1-C2-O3 3°; N1-C2-C4-C5 -108° | 2.47
- 4: H9-N1-C2-O3 169°; N1-C2-C4-C5 63° | 3.74

## NC(=O)[C@@H]1CC[C@@H]1N

- 1: H9-N1-C2-O3 10°; N1-C2-C4-C5 168°; C6-C7-N8-H17 86° | 0.00
- 2: H9-N1-C2-O3 166°; N1-C2-C4-C5 -142°; C6-C7-N8-H17 79° | 0.19
- 3: H9-N1-C2-O3 -5°; N1-C2-C4-C5 103°; C6-C7-N8-H17 171°; hydrogen bond N1-H···N8 1.96 Å | 0.96
- 4: H9-N1-C2-O3 159°; N1-C2-C4-C5 131°; C6-C7-N8-H17 -41°; hydrogen bond N1-H···N8 2.08 Å | 1.60
- 5: H9-N1-C2-O3 -168°; N1-C2-C4-C5 -161°; C6-C7-N8-H17 -174° | 1.64